Conformers (computed, gas phase, atoms numbered as in the SMILES, hydrogens last, ±0.4 kJ/mol)

CN(C)C[C@@H](N)CS(C)(=O)=O:

conformer: shape, ΔE (kJ/mol)
1: C1-N2-C4-C5 -164°; N2-C4-C5-N6 59°; C4-C5-N6-H21 -43°; C4-C5-C7-S8 74°; C5-C7-S8-C9 169°, 0.0
2: C1-N2-C4-C5 76°; N2-C4-C5-N6 -79°; C4-C5-N6-H21 -178°; C4-C5-C7-S8 158°; C5-C7-S8-C9 172°; hydrogen bond N6-H···O11 2.22 Å, 1.3
3: C1-N2-C4-C5 -83°; N2-C4-C5-N6 174°; C4-C5-N6-H21 63°; C4-C5-C7-S8 -57°; C5-C7-S8-C9 -163°; hydrogen bond N6-H···O10 2.19 Å, 1.4
4: C1-N2-C4-C5 -162°; N2-C4-C5-N6 58°; C4-C5-N6-H21 -52°; C4-C5-C7-S8 63°; C5-C7-S8-C9 160°, 3.7
5: C1-N2-C4-C5 77°; N2-C4-C5-N6 61°; C4-C5-N6-H21 -48°; C4-C5-C7-S8 -57°; C5-C7-S8-C9 88°; hydrogen bond N6-H···O11 2.22 Å, 5.7

CN(C)C[C@@H](N)C[N+](=O)[O-]:

1: C1-N2-C4-C5 169°; N2-C4-C5-N6 -175°; C4-C5-N6-H20 72°; C4-C5-C7-N8 -178°; C5-C7-N8-O9 113°, 0.0
2: C1-N2-C4-C5 -165°; N2-C4-C5-N6 59°; C4-C5-N6-H20 -43°; C4-C5-C7-N8 66°; C5-C7-N8-O9 67°, 0.1
3: C1-N2-C4-C5 -72°; N2-C4-C5-N6 -173°; C4-C5-N6-H20 57°; C4-C5-C7-N8 -53°; C5-C7-N8-O9 152°; hydrogen bond N6-H···O10 2.30 Å, 3.2
4: C1-N2-C4-C5 171°; N2-C4-C5-N6 -177°; C4-C5-N6-H20 49°; C4-C5-C7-N8 172°; C5-C7-N8-O9 126°, 4.2
5: C1-N2-C4-C5 -76°; N2-C4-C5-N6 180°; C4-C5-N6-H20 75°; C4-C5-C7-N8 -53°; C5-C7-N8-O9 125°; hydrogen bond N6-H···O10 2.25 Å, 6.0

CN(C)C[C@@H](N)Cc1ccccc1:

1: C1-N2-C4-C5 73°; N2-C4-C5-N6 59°; C4-C5-N6-H23 -48°; C4-C5-C7-C8 65°; C5-C7-C8-C9 73°, 0.0
2: C1-N2-C4-C5 165°; N2-C4-C5-N6 -179°; C4-C5-N6-H23 -55°; C4-C5-C7-C8 -51°; C5-C7-C8-C9 -81°, 7.2
3: C1-N2-C4-C5 71°; N2-C4-C5-N6 54°; C4-C5-N6-H23 65°; C4-C5-C7-C8 159°; C5-C7-C8-C9 72°, 8.0
4: C1-N2-C4-C5 171°; N2-C4-C5-N6 -176°; C4-C5-N6-H23 64°; C4-C5-C7-C8 87°; C5-C7-C8-C9 -110°, 12.2
5: C1-N2-C4-C5 100°; N2-C4-C5-N6 -59°; C4-C5-N6-H23 61°; C4-C5-C7-C8 59°; C5-C7-C8-C9 -115°, 12.6